**Conformers (calculated, isolated molecules, atoms numbered as in the SMILES, hydrogens last, machine-learned potential, ±0.004 eV)**

**CO[C@@H]1CNC[C@@H]2CCCC[C@]21C(=O)Nc1ncn[nH]1**

conformer: shape | relative energy (eV)
- 1: C1-O2-C3-C4 -81°; C11-C12-C13-O14 -108°; C12-C13-N15-C16 -180°; C13-N15-C16-N17 -177°; O2 on C3 equatorial; C8 on C7 equatorial; C11 on C12 equatorial; C13 on C12 axial; C6 on C7 equatorial; C13 on C12 axial; C3 on C12 equatorial; hydrogen bond N15-H···O2 1.89 Å; hydrogen bond N20-H···O14 2.10 Å | 0.000
- 2: C1-O2-C3-C4 -74°; C11-C12-C13-O14 -90°; C12-C13-N15-C16 -179°; C13-N15-C16-N17 -176°; hydrogen bond N15-H···O2 1.84 Å; hydrogen bond N20-H···O14 2.08 Å | 0.152
- 3: C1-O2-C3-C4 -82°; C11-C12-C13-O14 1°; C12-C13-N15-C16 -177°; C13-N15-C16-N17 177°; hydrogen bond N15-H···N5 1.83 Å; hydrogen bond N20-H···O14 2.08 Å | 0.154

**CO[C@@H]1CNC[C@H]2CCCC[C@]21C(=O)Nc1ncn[nH]1**

- 1: C1-O2-C3-C4 -86°; C11-C12-C13-O14 45°; C12-C13-N15-C16 -177°; C13-N15-C16-N17 178°; O2 on C3 axial; C8 on C7 equatorial; C11 on C12 axial; C13 on C12 equatorial; C6 on C7 axial; C13 on C12 axial; C3 on C12 equatorial; hydrogen bond N20-H···O14 2.09 Å | 0.000
- 2: C1-O2-C3-C4 -62°; C11-C12-C13-O14 -124°; C12-C13-N15-C16 174°; C13-N15-C16-N17 -176°; O2 on C3 axial; C8 on C7 equatorial; C11 on C12 axial; C13 on C12 equatorial; C6 on C7 axial; C13 on C12 axial; C3 on C12 equatorial; hydrogen bond N20-H···O14 2.10 Å | 0.128
- 3: C1-O2-C3-C4 -66°; C11-C12-C13-O14 -101°; C12-C13-N15-C16 -178°; C13-N15-C16-N17 -179°; hydrogen bond N15-H···O2 1.90 Å; hydrogen bond N20-H···O14 2.10 Å | 0.217
- 4: C1-O2-C3-C4 -87°; C11-C12-C13-O14 45°; C12-C13-N15-C16 -175°; C13-N15-C16-N17 176°; hydrogen bond N20-H···O14 2.09 Å | 0.223